# Vibrations, calculated (gas phase, harmonic)

## N#Cc1ccc(-c2ccc(CF)s2)cc1, C12H8FNS

Vibrational wavenumbers, cm⁻¹: 34, 45, 51, 79, 109, 152, 176, 240, 265, 298, 356, 406, 423, 460, 514, 548, 552, 573, 595, 650, 665, 707, 737, 764, 786, 820, 850, 856, 903, 971, 977, 989, 998, 1035, 1039, 1075, 1133, 1200, 1210, 1227, 1235, 1266, 1301, 1307, 1338, 1377, 1405, 1441, 1505, 1514, 1553, 1589, 1605, 1657, 2279, 3068, 3124, 3188, 3197, 3210, 3212, 3213, 3225
Zero-point energy: 4.543 eV
Entropy at 298.15 K (vibrations below 60 cm^-1 counted as 60): 480.6 J/(mol K)
Rotational constants (GHz): 2.186, 0.213, 0.197

## N#Cc1ccc(-c2ccc(Cl)cc2)s1, C11H6ClNS

Vibrational wavenumbers, cm⁻¹: 41, 50, 71, 113, 158, 199, 239, 276, 333, 391, 413, 454, 459, 503, 515, 559, 570, 595, 640, 700, 724, 750, 763, 822, 839, 848, 911, 965, 977, 982, 1034, 1066, 1124, 1126, 1177, 1202, 1233, 1277, 1299, 1328, 1364, 1434, 1489, 1533, 1574, 1613, 1645, 2273, 3185, 3194, 3215, 3216, 3221, 3236
Zero-point energy: 3.714 eV
Entropy at 298.15 K (vibrations below 60 cm^-1 counted as 60): 457.3 J/(mol K)
Rotational constants (GHz): 2.503, 0.210, 0.196